Geometry, computed (isolated molecules, Å, at the energy minimum):

**CN(C)c1ccc(-c2ccccc2)nn1, C12H13N3**

Rotational constants (GHz): 2.209, 0.273, 0.246

28
CN(C)c1ccc(-c2ccccc2)nn1 C12H13N3
C -1.21 0.26 4.01
H 2.29 -0.45 -4.76
C -0.26 -1.10 -0.49
N -0.37 0.76 1.52
H -1.19 -2.45 0.87
H -0.22 -1.81 -1.30
C -1.65 -2.07 3.36
C 0.88 2.06 -2.18
C 1.34 -0.21 -2.85
C 1.43 2.52 -3.37
H 1.34 -1.27 -2.66
C 1.94 1.62 -4.31
H -2.31 -2.59 2.66
H -1.90 0.05 4.82
H 2.36 1.98 -5.23
H -0.72 -2.64 3.45
H 1.46 3.58 -3.57
H -1.37 1.27 3.63
H 0.49 2.75 -1.45
C -0.81 -1.45 0.72
N -1.44 -0.70 2.94
C 1.89 0.26 -4.04
N 0.16 1.09 0.35
C 0.83 0.69 -1.91
C -0.86 -0.47 1.72
H -2.15 -2.07 4.33
H -0.18 0.20 4.39
C 0.23 0.21 -0.65

**NC(=O)c1cncc(Cl)c1O, C6H5ClN2O2**

Rotational constants (GHz): 1.835, 0.706, 0.510

16
NC(=O)c1cncc(Cl)c1O C6H5ClN2O2
H 2.52 -1.76 1.78
C 0.66 -0.73 1.88
C 1.03 -0.49 -0.79
C -0.33 -0.05 1.15
Cl 0.50 -0.92 3.57
O -2.18 1.23 -0.51
C 1.77 -1.24 1.22
C -0.12 0.08 -0.23
N -0.91 1.00 -2.34
H -0.03 0.80 -2.77
O -1.38 0.43 1.79
N 1.96 -1.13 -0.10
H 1.20 -0.43 -1.86
H -1.95 0.84 1.09
C -1.14 0.81 -1.03
H -1.59 1.55 -2.85

**C[C@H]1CCC[C@H](c2ccccc2)C1, C13H18**

Rotational constants (GHz): 1.485, 0.536, 0.457

31
C[C@H]1CCC[C@H](c2ccccc2)C1 C13H18
H -1.37 2.41 -0.57
H 3.49 1.08 -1.60
H 0.10 2.91 1.37
H 0.60 -3.81 1.01
C 1.45 0.73 -0.97
C 0.19 1.96 0.83
C -0.11 -1.93 0.24
H -1.18 -3.98 2.73
H -0.14 1.11 -2.35
C -1.14 -3.13 2.06
C 2.53 0.82 -2.04
C -2.10 -2.12 2.15
C -1.06 0.29 -0.61
H 0.20 -0.59 -2.14
H -2.81 -0.27 1.37
H -2.89 -2.19 2.89
C -1.04 -0.91 0.33
H -1.98 0.20 -1.19
H 2.64 -0.12 -2.57
C 1.31 2.04 -0.20
H 1.10 2.85 -0.90
C -1.13 1.62 0.15
H 1.73 -0.04 -0.25
H 2.26 2.27 0.29
H 0.68 -1.89 -0.51
C -2.05 -1.03 1.29
H 2.27 1.59 -2.77
C 0.10 0.35 -1.60
H -1.94 1.61 0.88
H 0.43 1.19 1.57
C -0.15 -3.03 1.10

**C[C@H]1CCC[C@@H](c2ccccc2)C1, C13H18**

Rotational constants (GHz): 1.794, 0.414, 0.391

31
C[C@H]1CCC[C@@H](c2ccccc2)C1 C13H18
C 0.70 -1.93 1.14
C 0.13 -0.72 -1.49
H 0.82 -3.77 0.01
C -0.09 1.54 -0.40
C 0.50 0.15 -0.29
H 0.46 -2.72 -2.23
H 0.55 -2.01 3.30
H 1.84 -2.02 -1.41
C -1.47 1.74 -0.45
H -2.14 0.89 -0.41
H -1.00 -0.63 1.04
C 0.27 -2.60 2.43
H 0.44 -0.23 -2.42
H 1.79 -1.82 1.16
H 0.38 0.08 1.86
H -0.96 -0.82 -1.54
C 0.75 -2.11 -1.38
C 0.74 2.66 -0.46
H 1.82 2.52 -0.42
C 0.22 3.94 -0.56
C -1.16 4.13 -0.61
H -3.07 3.15 -0.59
C 0.35 -2.78 -0.07
H -0.82 -2.72 2.45
C -2.00 3.02 -0.55
C 0.09 -0.54 1.01
H 0.71 -3.59 2.54
H 1.59 0.26 -0.29
H 0.88 4.79 -0.60
H -0.74 -2.96 -0.07
H -1.57 5.12 -0.69

**ONc1ccc(SC[C@]23C[C@H](Cl)CN[C@H]2C[C@@H]2CNCC[C@H]23)cn1, C17H25ClN4OS**

Rotational constants (GHz): 0.325, 0.111, 0.093

49
ONc1ccc(SC[C@]23C[C@H](Cl)CN[C@H]2C[C@@H]2CNCC[C@H]23)cn1 C17H25ClN4OS
H 0.79 2.18 2.69
H -3.66 -2.26 -0.17
N 4.75 2.29 4.45
C -0.48 0.06 -0.95
C -3.49 -2.18 -1.25
H 2.99 -1.49 2.55
H 1.03 1.20 0.08
C 1.75 0.26 2.50
C 2.90 -0.45 2.83
H 0.91 -0.14 -2.61
H -2.01 2.22 -2.91
C -2.57 -1.01 -1.53
H -3.65 0.30 -0.16
O 5.60 1.50 5.27
H 0.35 -2.78 -0.92
C -2.95 0.37 -1.00
H -1.42 -1.46 0.19
H 4.34 3.01 5.03
C -0.59 -2.55 -1.42
H -0.38 -2.46 -2.49
C 3.92 0.18 3.52
N -2.86 -3.38 -1.82
H 6.47 1.68 4.92
C -1.21 -1.28 -0.88
H -1.62 1.00 0.59
C 0.73 0.16 -0.03
H -1.04 3.65 -2.51
C -0.04 0.36 -2.40
S 0.40 -0.50 1.64
H -2.44 -0.98 -2.61
H -3.43 0.98 -1.76
C -1.16 2.59 -2.31
C 1.67 1.59 2.91
H 0.14 1.91 -3.87
H -1.21 -4.62 -1.64
H -0.77 -0.07 -3.09
H 1.57 -0.39 -0.45
H 4.83 -0.33 3.79
H -3.48 -4.17 -1.73
C 3.75 1.53 3.85
N 2.64 2.22 3.57
N -1.33 2.39 -0.89
H -1.67 -3.85 -0.11
Cl 1.57 2.59 -2.17
H -4.46 -2.05 -1.73
C 0.06 1.83 -2.78
H -2.03 3.02 -0.51
C -1.58 -3.69 -1.20
C -1.62 1.02 -0.50

**ONc1ccc(SC[C@]23C[C@H](Cl)CN[C@@H]2C[C@H]2CNCC[C@@H]23)cn1, C17H25ClN4OS**

Rotational constants (GHz): 0.338, 0.119, 0.101

49
ONc1ccc(SC[C@]23C[C@H](Cl)CN[C@@H]2C[C@H]2CNCC[C@@H]23)cn1 C17H25ClN4OS
H -2.64 2.77 0.88
C 0.10 0.08 0.25
H -0.26 -3.18 -0.76
H 1.42 -1.43 -4.51
H 0.33 -2.03 -2.48
H -1.90 -1.84 -1.82
C -0.50 2.64 1.05
H 2.05 -2.11 0.87
N 3.15 -1.16 -3.42
Cl -3.00 -0.24 1.29
H -0.23 -3.34 1.74
H 1.16 0.05 0.51
C 0.69 -1.17 -1.91
H 1.35 0.82 -2.44
S -0.26 1.73 -0.44
H -0.47 -0.01 1.17
H -2.35 5.25 5.52
N -0.59 -2.56 1.21
C 1.91 -0.62 -3.96
O -1.89 5.57 4.73
H 3.72 -0.40 -3.06
C -2.61 -1.59 0.16
H 3.92 -2.41 -1.93
C -0.76 4.04 3.37
H 0.00 0.24 -3.42
H -3.59 -1.89 -0.21
C -0.26 -1.06 -0.71
C 0.10 -2.41 -0.05
C -1.76 -1.11 -1.02
H 1.59 2.75 1.54
C 0.58 3.01 1.84
H 2.50 -0.67 -0.88
H -2.56 -2.91 1.85
C -1.91 3.75 2.65
C -1.77 3.03 1.47
N 0.47 3.69 2.98
H 2.50 -3.03 -2.77
C 2.02 -1.58 -1.26
C 2.94 -2.13 -2.34
H -2.14 -0.15 -1.38
C 0.93 -0.06 -2.92
C -2.01 -2.76 0.92
H 1.98 -3.51 -0.20
H -2.16 -3.65 0.29
H 2.18 0.15 -4.69
C 1.63 -2.48 -0.07
H 0.05 5.21 4.75
N -0.80 4.68 4.62
H -2.88 4.08 3.00